**Computed geometry (gas phase, Å, at the energy minimum)**

51
C21H27N3
H 2.531 -2.779 -5.059
C 3.238 -3.209 -3.058
C 0.579 -1.729 0.504
N -2.341 -1.383 0.888
C -0.890 2.611 1.056
H -0.455 -2.493 -2.697
H -2.817 1.818 5.170
C 0.685 -3.111 -0.126
C -1.945 2.103 3.249
H 3.572 -4.247 -3.110
C -2.356 2.520 4.490
C -0.540 5.278 1.855
H 1.576 -1.292 0.611
C 2.753 -2.877 -1.636
H 1.054 -4.098 -1.965
C -1.588 4.761 4.034
C -1.742 -1.216 -0.433
H -1.799 -2.175 -0.947
H -2.532 -0.464 1.266
H -2.503 4.180 5.868
H 1.332 -0.259 -1.691
H 4.091 -2.580 -3.314
H 0.731 -1.518 -4.402
H 0.140 -1.806 1.497
H 3.270 -3.494 -0.900
H -1.444 5.790 4.334
C 2.115 -2.990 -4.075
C -1.154 4.362 2.746
H 2.986 -1.838 -1.399
N 1.329 -1.838 -3.654
H -3.227 -1.862 0.806
H -0.257 -0.079 -2.406
C -0.294 3.523 0.216
C 0.344 -0.724 -1.758
H 1.313 -3.750 0.498
C -0.121 4.865 0.619
H 1.510 -3.902 -4.173
C -0.151 0.600 0.220
H 0.009 3.208 -0.773
C -1.340 3.013 2.348
C 1.247 -3.105 -1.548
H -2.070 1.074 2.947
C 0.530 -2.079 -2.442
C -0.276 -0.782 -0.353
H -2.268 -0.484 -1.056
H 0.341 5.565 -0.062
H -0.413 6.306 2.166
C -2.177 3.863 4.887
N -1.138 1.287 0.638
H 0.869 1.006 0.255
H -0.307 -3.570 -0.130
SMILES: NC[C@@]1(/C=N/c2cccc3ccccc23)CC[C@@H]2CCCN[C@@H]2C1